## Computed bonds broken and formed (gas phase, 298.15 K, bond dissociation enthalpies in kcal/mol, ±0.5 kcal/mol)

C=CCCC(N)=O + Cl → NC(=O)CCCl + C=C; broken C-C in C=CCCC(N)=O 100.6, Cl-H in Cl 103.0; formed C-Cl in NC(=O)CCCl 84.7, C-H in C=C 110.5; ΔH 203.6 - 195.2 = 8.4 kcal/mol

CC(N)CCC(F)(F)F + OO → CC(O)CCC(F)(F)F + NO; broken C-N in CC(N)CCC(F)(F)F 86.5, O-O in OO 50.1; formed C-O in CC(O)CCC(F)(F)F 96.1, N-O in NO 63.6; ΔH 136.6 - 159.7 = -23.1 kcal/mol

C#CC(N)C(=O)NCO + Cl → NCl + C#CCC(=O)NCO; broken N-C in C#CC(N)C(=O)NCO 70.7, Cl-H in Cl 103.0; formed N-Cl in NCl 61.3, C-H in C#CCC(=O)NCO 86.6; ΔH 173.7 - 147.9 = 25.8 kcal/mol